## Calculated reaction enthalpies from bond strengths (isolated molecules, 298.15 K, bond dissociation enthalpies in kcal/mol, ±0.5 kcal/mol)

COc1cc(Br)n[nH]1 + methane, C → Cc1cc(Br)n[nH]1 + methanol, CO
Broken: C-O in COc1cc(Br)n[nH]1 107.7, C-H in methane, C 104.7
Formed: C-C in Cc1cc(Br)n[nH]1 111.6, O-H in methanol, CO 104.7
ΔH = 212.4 - 216.3 = -3.9 kcal/mol

COc1cc(C#N)[nH]n1 + hydrogen sulfide, S → methanethiol, CS + N#Cc1cc(O)n[nH]1
Broken: C-O in COc1cc(C#N)[nH]n1 68.3, S-H in hydrogen sulfide, S 90.9
Formed: C-S in methanethiol, CS 74.4, O-H in N#Cc1cc(O)n[nH]1 90.5
ΔH = 159.2 - 164.9 = -5.7 kcal/mol

COc1cc(C(C)C)n[nH]1 + hydrogen chloride, Cl → CC(C)c1cc(OCCl)[nH]n1 + hydrogen, [H][H]
Broken: C-H in COc1cc(C(C)C)n[nH]1 98.9, Cl-H in hydrogen chloride, Cl 103.0
Formed: C-Cl in CC(C)c1cc(OCCl)[nH]n1 82.9, H-H in hydrogen, [H][H] 104.1
ΔH = 201.9 - 187.0 = 14.9 kcal/mol

COc1cc(C)[nH]n1 + water, O → COc1cc(O)[nH]n1 + methane, C
Broken: C-C in COc1cc(C)[nH]n1 111.0, O-H in water, O 118.6
Formed: C-O in COc1cc(O)[nH]n1 116.1, C-H in methane, C 104.7
ΔH = 229.6 - 220.8 = 8.8 kcal/mol